Enthalpies of isomers, calculated (gas phase, 298.15 K)

C5H9N5O (±2 kJ/mol)

{"isomer": "CN(CC(N)=O)c1ncn[nH]1", "delta_h_relative_to_the_lowest_isomer_listed_kj_per_mol": 0}
{"isomer": "CC(=O)Nc1nc(NN)c[nH]1", "delta_h_relative_to_the_lowest_isomer_listed_kj_per_mol": 34}
{"isomer": "CNc1cnnc(OCN)n1", "delta_h_relative_to_the_lowest_isomer_listed_kj_per_mol": 100}
{"isomer": "CC(=O)n1nnc(N(C)C)n1", "delta_h_relative_to_the_lowest_isomer_listed_kj_per_mol": 149}
{"isomer": "CN(C/C=N/O)c1nc[nH]n1", "delta_h_relative_to_the_lowest_isomer_listed_kj_per_mol": 222}
{"isomer": "OCCNNc1cnncn1", "delta_h_relative_to_the_lowest_isomer_listed_kj_per_mol": 231}
{"isomer": "CCO/N=C/n1cnnc1N", "delta_h_relative_to_the_lowest_isomer_listed_kj_per_mol": 240}
{"isomer": "CC(C)(/C=N/O)n1ncnn1", "delta_h_relative_to_the_lowest_isomer_listed_kj_per_mol": 281}

C5H8BClO3 (±1.9 kJ/mol)

{"isomer": "O=C1[C@H](Cl)CC[C@@H]1B(O)O", "delta_h_relative_to_the_lowest_isomer_listed_kj_per_mol": 0}
{"isomer": "O=C[C@H](/C=C/B(O)O)CCl", "delta_h_relative_to_the_lowest_isomer_listed_kj_per_mol": 100}
{"isomer": "C=CO[C@H](Cl)/C=C\\B(O)O", "delta_h_relative_to_the_lowest_isomer_listed_kj_per_mol": 162}

C9H14O3S (±1 kJ/mol)

{"isomer": "C=C[C@H](O/C=C/C(=C)C)S(C)(=O)=O", "delta_h_relative_to_the_lowest_isomer_listed_kj_per_mol": 0}
{"isomer": "C=C[C@H](O/C=C\\C(=C)C)S(C)(=O)=O", "delta_h_relative_to_the_lowest_isomer_listed_kj_per_mol": 1}

C9H14O (±0.8 kJ/mol)

{"isomer": "C=CC(=C)CO/C=C/CC", "delta_h_relative_to_the_lowest_isomer_listed_kj_per_mol": 0}
{"isomer": "C=CC(=C)CO/C=C\\CC", "delta_h_relative_to_the_lowest_isomer_listed_kj_per_mol": 3}

C11H13F3N2O2 (±1.2 kJ/mol)

{"isomer": "C#C[C@H]1N[C@@H]2[C@@H](OC(F)(F)F)CN(C(C)=O)[C@]12C", "delta_h_relative_to_the_lowest_isomer_listed_kj_per_mol": 0}
{"isomer": "C#C[C@H]1N[C@H]2[C@H](OC(F)(F)F)CN(C(C)=O)[C@@]12C", "delta_h_relative_to_the_lowest_isomer_listed_kj_per_mol": 5}
{"isomer": "C#C[C@H]1N[C@@H]2[C@H](OC(F)(F)F)CN(C(C)=O)[C@]12C", "delta_h_relative_to_the_lowest_isomer_listed_kj_per_mol": 7}

C8H16ClNO (±0.9 kJ/mol)

{"isomer": "CO[C@H]1CC[C@@H](CN)[C@H](Cl)C1", "delta_h_relative_to_the_lowest_isomer_listed_kj_per_mol": 0}
{"isomer": "CO[C@H]1CC[C@H](CN)[C@H](Cl)C1", "delta_h_relative_to_the_lowest_isomer_listed_kj_per_mol": 1}
{"isomer": "CO[C@H]1CC[C@H](CN)[C@@H](Cl)C1", "delta_h_relative_to_the_lowest_isomer_listed_kj_per_mol": 2}
{"isomer": "CO[C@H]1CC[C@@H](CN)[C@@H](Cl)C1", "delta_h_relative_to_the_lowest_isomer_listed_kj_per_mol": 13}

C8H10O5 (±1 kJ/mol)

{"isomer": "CC(=O)O[C@H](O)/C=C/C(=O)C(C)=O", "delta_h_relative_to_the_lowest_isomer_listed_kj_per_mol": 0}
{"isomer": "CC(=O)O[C@H](O)/C=C\\C(=O)C(C)=O", "delta_h_relative_to_the_lowest_isomer_listed_kj_per_mol": 7}

C3H6FNO (±0.7 kJ/mol)

{"isomer": "CO/C=N/CF", "delta_h_relative_to_the_lowest_isomer_listed_kj_per_mol": 0}
{"isomer": "CO/C=N\\CF", "delta_h_relative_to_the_lowest_isomer_listed_kj_per_mol": 22}